Relaxed molecules: computed positions (Å); atoms in the order of the SMILES, hydrogens last

## C#CCOC(=O)CC(C)(C)C

Positions:
C1 -2.56 0.33 -2.93
C2 -2.66 0.83 -1.84
C3 -2.79 1.44 -0.52
O4 -1.89 0.83 0.42
C5 -0.62 1.28 0.37
O6 -0.27 2.17 -0.37
C7 0.27 0.51 1.30
C8 1.13 -0.55 0.57
C9 2.14 0.11 -0.36
C10 0.23 -1.50 -0.22
C11 1.87 -1.34 1.65
H12 -2.47 -0.11 -3.89
H13 -2.59 2.50 -0.57
H14 -3.78 1.26 -0.12
H15 0.94 1.23 1.79
H16 -0.34 0.03 2.06
H17 1.64 0.70 -1.13
H18 2.79 0.78 0.20
H19 2.75 -0.65 -0.84
H20 -0.29 -0.97 -1.02
H21 -0.52 -1.97 0.42
H22 0.83 -2.28 -0.68
H23 1.18 -1.85 2.31
H24 2.51 -2.09 1.18
H25 2.50 -0.69 2.25

## C[C@@H]1CC[C@@H]1[Si](C)(C)C

Positions:
C1 0.19 1.11 -2.22
C2 -0.25 1.67 -0.89
C3 0.82 2.20 0.09
C4 -0.04 1.69 1.26
C5 -0.77 0.75 0.25
Si6 -0.22 -1.04 0.38
C7 -0.91 -2.07 -1.03
C8 1.64 -1.21 0.42
C9 -0.90 -1.69 2.00
H10 0.61 1.89 -2.85
H11 -0.65 0.66 -2.76
H12 0.96 0.34 -2.09
H13 -0.99 2.46 -1.06
H14 1.74 1.62 0.00
H15 1.06 3.26 0.05
H16 -0.70 2.47 1.64
H17 0.48 1.24 2.10
H18 -1.86 0.74 0.35
H19 -0.47 -1.79 -1.98
H20 -1.99 -1.94 -1.11
H21 -0.72 -3.12 -0.85
H22 2.11 -0.90 -0.51
H23 2.08 -0.61 1.23
H24 1.92 -2.25 0.60
H25 -0.52 -1.12 2.84
H26 -0.62 -2.73 2.14
H27 -1.99 -1.63 2.02